**Tautomers, computed (gas phase, 298.15 K, ±1.4 to 3 kJ/mol)**

tautomer A: tautomer B, ΔH (A to B) (kJ/mol), ΔG (A to B) (kJ/mol), B at equilibrium (%)
COc1ccc(-c2cc(CF)n[nH]2)cc1: COc1ccc(-c2cc(CF)[nH]n2)cc1, 2.3, 2.3, 28
C=C(O)OC1COC(F)C1: CC(=O)OC1COC(F)C1, -110.9, -113.6, >99
C#CCC=CC(=O)OCN=C(C)O: C#CCC=CC(=O)OCNC(C)=O, -62.4, -65.4, >99
C#CCC=CC(=O)OCNC(=C)O: C#CCC=CC(=O)OCNC(C)=O, -100.5, -107.1, >99
CC(O)=NC=CP: CC(=O)NC=CP, -55.4, -54.8, >99
C=C(O)NC=CP: CC(=O)NC=CP, -107.6, -107.5, >99
C=C(O)NC=C(O)Nc1cccc(C2CC2)c1: CC(=O)NCC(=O)Nc1cccc(C2CC2)c1, -201.0, -202.1, >99
CC(=O)NCC(O)=Nc1cccc(C2CC2)c1: CC(=O)NCC(=O)Nc1cccc(C2CC2)c1, -56.3, -56.4, >99
CC(O)=NCC(=O)Nc1cccc(C2CC2)c1: CC(=O)NCC(=O)Nc1cccc(C2CC2)c1, -50.8, -49.3, >99
CC(=O)NC=C(O)Nc1cccc(C2CC2)c1: CC(=O)NCC(=O)Nc1cccc(C2CC2)c1, -91.6, -94.2, >99
C=C(O)CC(O)C(=O)OC: COC(=O)C(O)CC(C)=O, -44.7, -47.4, >99
C=C(O)C=C(O)C(O)OC: COC(=O)C(O)CC(C)=O, -139.1, -141.0, >99
C=C(O)CC(=O)C(O)OC: COC(=O)C(O)CC(C)=O, -112.5, -113.0, >99
COC(O)C(=O)CC(C)=O: COC(=O)C(O)CC(C)=O, -65.3, -64.1, >99
NC(=C(O)NCO)C(F)(F)F: NC(C(=O)NCO)C(F)(F)F, -72.6, -73.0, >99
NC(C(O)=NCO)C(F)(F)F: NC(C(=O)NCO)C(F)(F)F, -64.5, -64.0, >99
N=C(C(O)NCO)C(F)(F)F: NC(C(=O)NCO)C(F)(F)F, -104.8, -105.0, >99
CC(CC=[N+]([O-])O)C(F)(F)F: CC(CC[N+](=O)[O-])C(F)(F)F, -44.6, -44.2, >99
CS(=O)(=O)CNC(O)C(=S)CC(F)(F)F: CS(=O)(=O)CNC(=O)C(S)CC(F)(F)F, -119.4, -121.0, >99
CS(=O)(=O)CNC(O)=C(S)CC(F)(F)F: CS(=O)(=O)CNC(=O)C(S)CC(F)(F)F, -82.4, -83.1, >99
CS(=O)(=O)CNC(O)C(S)=CC(F)(F)F: CS(=O)(=O)CNC(=O)C(S)CC(F)(F)F, -126.3, -130.0, >99
CS(=O)(=O)CN=C(O)C(S)CC(F)(F)F: CS(=O)(=O)CNC(=O)C(S)CC(F)(F)F, -50.6, -52.8, >99
Oc1cc(C2CC2)ccn1: O=c1cc(C2CC2)cc[nH]1, 2.1, 1.9, 32
COc1ccc(CC(N=O)[N+](=O)[O-])cc1: COc1ccc(CC(=NO)[N+](=O)[O-])cc1, -56.7, -54.0, >99
O=NC1=CNNC=C1: ONc1ccnnc1, -125.6, -123.9, >99
ON=c1cc[nH]nc1: ONc1ccnnc1, 18.7, 18.9, <1